Calculated bonds broken and formed (isolated molecules, 298.15 K, bond dissociation enthalpies in kcal/mol, from a machine-learned potential, ±0.7 kcal/mol)

N#Cc1cccc(C=CCc2ccccc2)c1 + ammonia, N -> N#Cc1cccc(N)c1 + allylbenzene, C=CCc1ccccc1: ΔH 8.5 kcal/mol
  broken: C-C in N#Cc1cccc(C=CCc2ccccc2)c1 118.1, N-H in ammonia, N 107.2
  formed: C-N in N#Cc1cccc(N)c1 105.3, C-H in allylbenzene, C=CCc1ccccc1 111.5